**Reaction thermochemistry, calculated (isolated molecules, 298.15 K, ±0.03 eV)**

reaction	heat of reaction (eV)	Gibbs energy of reaction (eV)
Cc1ccccc1C(=O)O + CN (methylamine) → CNC(=O)c1ccccc1C + O (water)	-0.262	-0.257
Cc1ccccc1C(=O)O + O[N+](=O)[O-] (nitric acid) → Cc1cccc([N+](=O)[O-])c1C(=O)O + O (water)	-1.057	-1.002
Cc1ccccc1C(C)(C)C + ClCl (chlorine) → CC(C)(C)c1ccccc1CCl + Cl (hydrogen chloride)	-1.197	-1.170
Cc1ccccc1C(C)(C)C + ClCl (chlorine) → Cc1ccccc1C(C)(C)CCl + Cl (hydrogen chloride)	-1.260	-1.223
Cc1ccccc1C(F)(F)F + ClCl (chlorine) → Cc1c(Cl)cccc1C(F)(F)F + Cl (hydrogen chloride)	-1.232	-1.204
Cc1ccccc1C(F)(F)F + O[N+](=O)[O-] (nitric acid) → Cc1ccc([N+](=O)[O-])cc1C(F)(F)F + O (water)	-1.266	-1.207
Cc1ccccc1C(N)=O + O[N+](=O)[O-] (nitric acid) → Cc1ccc([N+](=O)[O-])cc1C(N)=O + O (water)	-1.321	-1.264
Cc1ccccc1C(N)=O + O (water) → Cc1ccccc1C(=O)O + N (ammonia)	0.009	0.027